Computed reaction enthalpies from bond strengths (isolated molecules, 298.15 K, bond dissociation enthalpies in kcal/mol, ±0.5 kcal/mol)

CC(=O)NCCCCCN + methane (C) → CCCCCCNC(C)=O + ammonia (N): ΔH -6.7 kcal/mol
  broken: C-N in CC(=O)NCCCCCN 85.4, C-H in methane (C) 104.7
  formed: C-C in CCCCCCNC(C)=O 89.6, N-H in ammonia (N) 107.2

C#CCNC(=O)CC + hydrogen peroxide (OO) → CCC(=O)NO + hydroxymethylacetylene (C#CCO): ΔH -18.5 kcal/mol
  broken: N-C in C#CCNC(=O)CC 81.9, O-O in hydrogen peroxide (OO) 50.1
  formed: N-O in CCC(=O)NO 69.9, C-O in hydroxymethylacetylene (C#CCO) 80.6

CC(CCc1ccccc1)P(=O)(O)O + water (O) → CC(CO)P(=O)(O)O + toluene (Cc1ccccc1): ΔH 11.1 kcal/mol
  broken: C-C in CC(CCc1ccccc1)P(=O)(O)O 78.1, O-H in water (O) 118.6
  formed: C-O in CC(CO)P(=O)(O)O 96.1, C-H in toluene (Cc1ccccc1) 89.5